Acidities of CC1CNC(C#N)O1, calculated (isolated molecules, 298.15 K, machine-learned potential, ±1.9 kJ/mol)

ion formed: atom | deprotonation enthalpy (kJ/mol)
CC1C[N-]C(C#N)O1: N | 1523
CC1CN[C-](C#N)O1: C | 1563